# Computed conformers (isolated molecules, atoms numbered as in the SMILES, hydrogens last, ±0.4 kJ/mol)

## Cc1ncnc(OC(F)(F)F)n1

conformer: shape | relative energy (kJ/mol)
1: N5-C6-O7-C8 -179°; C6-O7-C8-F9 180° | 0.0
2: N5-C6-O7-C8 -180°; C6-O7-C8-F9 -180° | 0.2
3: N5-C6-O7-C8 0°; C6-O7-C8-F9 -180° | 0.3

## Cc1ncnc(S(=O)(=O)N[C@@H](C)c2nnn[nH]2)n1

1: N5-C6-S7-O8 -63°; C6-S7-N10-C11 82°; S7-N10-C11-C12 -177°; N10-C11-C13-N14 -90° | 0.0
2: N5-C6-S7-O8 101°; C6-S7-N10-C11 -68°; S7-N10-C11-C12 142°; N10-C11-C13-N14 -131°; hydrogen bond N17-H···O9 2.06 Å | 4.6
3: N5-C6-S7-O8 102°; C6-S7-N10-C11 -68°; S7-N10-C11-C12 143°; N10-C11-C13-N14 -128°; hydrogen bond N17-H···O9 2.06 Å | 4.6
4: N5-C6-S7-O8 -128°; C6-S7-N10-C11 -68°; S7-N10-C11-C12 142°; N10-C11-C13-N14 -131°; hydrogen bond N17-H···O8 2.07 Å | 4.6
5: N5-C6-S7-O8 -85°; C6-S7-N10-C11 -66°; S7-N10-C11-C12 142°; N10-C11-C13-N14 -129°; hydrogen bond N17-H···O9 2.05 Å | 5.6

## Cc1ncnc(S(=O)(=O)Nc2n[nH]c(Cl)n2)c1C(N)=O

1: N5-C6-S7-O8 54°; C6-S7-N10-C11 -55°; S7-N10-C11-N12 167°; C6-C17-C18-N19 -81°; C17-C18-N19-H27 30°; hydrogen bond N19-H···N16 2.15 Å | 0.0
2: N5-C6-S7-O8 -54°; C6-S7-N10-C11 56°; S7-N10-C11-N12 -169°; C6-C17-C18-N19 80°; C17-C18-N19-H27 -30°; hydrogen bond N19-H···N16 2.14 Å | 0.0
3: N5-C6-S7-O8 171°; C6-S7-N10-C11 56°; S7-N10-C11-N12 13°; C6-C17-C18-N19 79°; C17-C18-N19-H27 -31°; hydrogen bond N19-H···N12 2.16 Å | 2.1
4: N5-C6-S7-O8 94°; C6-S7-N10-C11 -61°; S7-N10-C11-N12 -11°; C6-C17-C18-N19 60°; C17-C18-N19-H27 -18°; hydrogen bond N19-H···O8 2.28 Å | 8.5

## Cc1ncnc(S[C@@H]2CCCS2)n1

1: N5-C6-S7-C8 0°; C6-S7-C8-C9 -78° | 0.0
2: N5-C6-S7-C8 179°; C6-S7-C8-C9 -78° | 0.3
3: N5-C6-S7-C8 0°; C6-S7-C8-C9 -79° | 5.3
4: N5-C6-S7-C8 -1°; C6-S7-C8-C9 -79° | 5.3
5: N5-C6-S7-C8 180°; C6-S7-C8-C9 -79° | 5.7

## Cc1ncnc(S[C@@H]2CO[C@@H]3C[C@@H]([P@@](C)CCO)NCC[C@@H]32)c1O

1: N5-C6-S7-C8 39°; C6-S7-C8-C9 -169°; C12-C13-P14-C15 -164°; C13-P14-C16-C17 -64°; P14-C16-C17-O18 67° | 0.0
2: N5-C6-S7-C8 -31°; C6-S7-C8-C9 -69°; C12-C13-P14-C15 -163°; C13-P14-C16-C17 112°; P14-C16-C17-O18 60° | 2.2
3: N5-C6-S7-C8 -18°; C6-S7-C8-C9 -161°; C12-C13-P14-C15 178°; C13-P14-C16-C17 73°; P14-C16-C17-O18 -105°; hydrogen bond O18-H···O10 1.91 Å | 4.3
4: N5-C6-S7-C8 -23°; C6-S7-C8-C9 -69°; C12-C13-P14-C15 -167°; C13-P14-C16-C17 -67°; P14-C16-C17-O18 64° | 4.9
5: N5-C6-S7-C8 -18°; C6-S7-C8-C9 -78°; C12-C13-P14-C15 -166°; C13-P14-C16-C17 -152°; P14-C16-C17-O18 -47° | 8.2

## Cc1ncnc(S[C@@H]2CO[C@@H]3C[C@@H]([P@](C)CCO)NCC[C@@H]32)c1O

1: N5-C6-S7-C8 31°; C6-S7-C8-C9 -164°; C12-C13-P14-C15 46°; C13-P14-C16-C17 -169°; P14-C16-C17-O18 64° | 0.0
2: N5-C6-S7-C8 -18°; C6-S7-C8-C9 -72°; C12-C13-P14-C15 -64°; C13-P14-C16-C17 -165°; P14-C16-C17-O18 -62° | 4.5
3: N5-C6-S7-C8 8°; C6-S7-C8-C9 -171°; C12-C13-P14-C15 -57°; C13-P14-C16-C17 -93°; P14-C16-C17-O18 -62° | 12.3
4: N5-C6-S7-C8 -23°; C6-S7-C8-C9 -70°; C12-C13-P14-C15 -180°; C13-P14-C16-C17 -171°; P14-C16-C17-O18 -62° | 13.1
5: N5-C6-S7-C8 151°; C6-S7-C8-C9 -55°; C12-C13-P14-C15 -60°; C13-P14-C16-C17 -81°; P14-C16-C17-O18 77°; hydrogen bond O18-H···N19 1.84 Å | 14.4